## Computed geometry and vibrations of NCc1nc2ccc(F)cc2[nH]1, C8H8FN3 (isolated molecules, Å, at the energy minimum)

20
NCc1nc2ccc(F)cc2[nH]1 C8H8FN3
H -2.063 2.678 0.600
C -0.981 0.961 0.049
H -1.744 -0.980 0.280
N 0.185 1.510 -0.159
N -0.945 -0.408 0.071
C 2.346 -1.977 -0.432
H -2.722 1.815 -0.783
C 1.057 0.436 -0.286
N -3.201 0.882 1.008
H 2.976 1.353 -0.633
C 2.432 0.427 -0.516
F 3.015 -3.144 -0.512
C 3.077 -0.797 -0.589
C 0.362 -0.777 -0.137
H -2.969 0.959 1.990
C 0.987 -2.020 -0.203
H 0.472 -2.961 -0.092
H 4.139 -0.866 -0.765
H -4.145 1.226 0.903
C -2.278 1.684 0.205

Harmonic vibrations (cm^-1): 67, 103, 163, 215, 249, 294, 331, 387, 395, 437, 472, 519, 559, 622, 626, 675, 712, 764, 787, 826, 847, 852, 872, 957, 973, 985, 1012, 1078, 1123, 1154, 1180, 1226, 1244, 1289, 1315, 1329, 1369, 1410, 1455, 1488, 1506, 1531, 1597, 1642, 1666, 1681, 3043, 3084, 3207, 3218, 3221, 3513, 3601, 3657
Zero-point energy: 410 kJ/mol
Entropy at 298.15 K (vibrations below 60 cm^-1 counted as 60): 404.2 J/(mol K)
Rotational constants (GHz): 2.798, 0.520, 0.443